Conformers (calculated, gas phase, atoms numbered as in the SMILES, hydrogens last, machine-learned potential, ±0.004 eV)

**C=C[C@@H](OC(=O)CC(=O)O)C(C)(C)C**

| conformer | shape | energy above the lowest (eV) |
| --- | --- | --- |
| 1 | C1-C2-C3-O4 -6°; C2-C3-O4-C5 -110°; C3-O4-C5-O6 -1°; O4-C5-C7-C8 -179°; C5-C7-C8-O9 178°; hydrogen bond O10-H···O6 1.74 Å | 0.000 |
| 2 | C1-C2-C3-O4 123°; C2-C3-O4-C5 -128°; C3-O4-C5-O6 -1°; O4-C5-C7-C8 71°; C5-C7-C8-O9 7° | 0.002 |
| 3 | C1-C2-C3-O4 115°; C2-C3-O4-C5 -88°; C3-O4-C5-O6 -2°; O4-C5-C7-C8 43°; C5-C7-C8-O9 -121° | 0.005 |
| 4 | C1-C2-C3-O4 -5°; C2-C3-O4-C5 -126°; C3-O4-C5-O6 0°; O4-C5-C7-C8 67°; C5-C7-C8-O9 13° | 0.012 |
| 5 | C1-C2-C3-O4 -6°; C2-C3-O4-C5 -120°; C3-O4-C5-O6 -1°; O4-C5-C7-C8 32°; C5-C7-C8-O9 -114° | 0.015 |

**C=C[C@@H](OC(=O)CC(=O)O)C(C)=O**

| conformer | shape | energy above the lowest (eV) |
| --- | --- | --- |
| 1 | C1-C2-C3-O4 130°; C2-C3-O4-C5 -176°; C3-O4-C5-O6 7°; O4-C5-C7-C8 -158°; C5-C7-C8-O9 162°; hydrogen bond O10-H···O6 1.77 Å | 0.000 |
| 2 | C1-C2-C3-O4 130°; C2-C3-O4-C5 -175°; C3-O4-C5-O6 8°; O4-C5-C7-C8 75°; C5-C7-C8-O9 173°; hydrogen bond O10-H···O13 1.86 Å | 0.028 |
| 3 | C1-C2-C3-O4 130°; C2-C3-O4-C5 -176°; C3-O4-C5-O6 5°; O4-C5-C7-C8 -169°; C5-C7-C8-O9 91° | 0.042 |
| 4 | C1-C2-C3-O4 130°; C2-C3-O4-C5 -176°; C3-O4-C5-O6 3°; O4-C5-C7-C8 -50°; C5-C7-C8-O9 129° | 0.042 |
| 5 | C1-C2-C3-O4 130°; C2-C3-O4-C5 -177°; C3-O4-C5-O6 6°; O4-C5-C7-C8 -165°; C5-C7-C8-O9 -108° | 0.044 |

**C=C[C@@H](OC(=O)CC(=O)O)N(C)C**

| conformer | shape | energy above the lowest (eV) |
| --- | --- | --- |
| 1 | C1-C2-C3-O4 7°; C2-C3-O4-C5 -136°; C3-O4-C5-O6 5°; O4-C5-C7-C8 71°; C5-C7-C8-O9 10° | 0.000 |
| 2 | C1-C2-C3-O4 8°; C2-C3-O4-C5 -100°; C3-O4-C5-O6 2°; O4-C5-C7-C8 -176°; C5-C7-C8-O9 95° | 0.060 |
| 3 | C1-C2-C3-O4 112°; C2-C3-O4-C5 -93°; C3-O4-C5-O6 -2°; O4-C5-C7-C8 167°; C5-C7-C8-O9 104° | 0.102 |
| 4 | C1-C2-C3-O4 125°; C2-C3-O4-C5 -89°; C3-O4-C5-O6 -1°; O4-C5-C7-C8 -157°; C5-C7-C8-O9 160°; hydrogen bond O10-H···O6 1.76 Å | 0.134 |
| 5 | C1-C2-C3-O4 93°; C2-C3-O4-C5 46°; C3-O4-C5-O6 4°; O4-C5-C7-C8 -175°; C5-C7-C8-O9 175°; hydrogen bond O10-H···O6 1.72 Å | 0.162 |

**C=C[C@@H](OC(=O)CC(=O)O)P(C)C**

| conformer | shape | energy above the lowest (eV) |
| --- | --- | --- |
| 1 | C1-C2-C3-O4 -6°; C2-C3-O4-C5 -134°; C3-O4-C5-O6 -1°; O4-C5-C7-C8 71°; C5-C7-C8-O9 7° | 0.000 |
| 2 | C1-C2-C3-O4 130°; C2-C3-O4-C5 -135°; C3-O4-C5-O6 -2°; O4-C5-C7-C8 75°; C5-C7-C8-O9 1° | 0.052 |
| 3 | C1-C2-C3-O4 131°; C2-C3-O4-C5 -131°; C3-O4-C5-O6 0°; O4-C5-C7-C8 77°; C5-C7-C8-O9 10° | 0.065 |
| 4 | C1-C2-C3-O4 -8°; C2-C3-O4-C5 -142°; C3-O4-C5-O6 2°; O4-C5-C7-C8 160°; C5-C7-C8-O9 -163°; hydrogen bond O10-H···O6 1.76 Å | 0.098 |